## Conformers, computed (isolated molecules, atoms numbered as in the SMILES, hydrogens last, from a machine-learned potential, ±0.4 kJ/mol)

### C#CCCC(=O)O/N=C/[N+](=O)[O-]

conformer: shape | ΔE (kJ/mol)
1: C2-C3-C4-C5 180°; C3-C4-C5-O6 0°; C4-C5-O7-N8 0°; C5-O7-N8-C9 -180°; N8-C9-N10-O11 -1° | 0.00
2: C2-C3-C4-C5 -180°; C3-C4-C5-O6 1°; C4-C5-O7-N8 -180°; C5-O7-N8-C9 -180°; N8-C9-N10-O11 180° | 1.05
3: C2-C3-C4-C5 72°; C3-C4-C5-O6 9°; C4-C5-O7-N8 -2°; C5-O7-N8-C9 179°; N8-C9-N10-O11 -1° | 2.50
4: C2-C3-C4-C5 -69°; C3-C4-C5-O6 -30°; C4-C5-O7-N8 175°; C5-O7-N8-C9 176°; N8-C9-N10-O11 -4° | 2.99
5: C2-C3-C4-C5 176°; C3-C4-C5-O6 -100°; C4-C5-O7-N8 1°; C5-O7-N8-C9 179°; N8-C9-N10-O11 -2° | 6.10

### C#CCCC(=O)O/N=C\[N+](=O)[O-]

1: C2-C3-C4-C5 179°; C3-C4-C5-O6 2°; C4-C5-O7-N8 -178°; C5-O7-N8-C9 -175°; N8-C9-N10-O11 -106° | 0.00
2: C2-C3-C4-C5 -69°; C3-C4-C5-O6 -25°; C4-C5-O7-N8 176°; C5-O7-N8-C9 178°; N8-C9-N10-O11 -84° | 1.85
3: C2-C3-C4-C5 -69°; C3-C4-C5-O6 -26°; C4-C5-O7-N8 178°; C5-O7-N8-C9 -178°; N8-C9-N10-O11 -104° | 1.85
4: C2-C3-C4-C5 58°; C3-C4-C5-O6 -127°; C4-C5-O7-N8 -178°; C5-O7-N8-C9 179°; N8-C9-N10-O11 -63° | 3.43

### C#CCCC(=O)O/N=C\c1ccc(C#N)cc1

1: C2-C3-C4-C5 73°; C3-C4-C5-O6 8°; C4-C5-O7-N8 -1°; C5-O7-N8-C9 -179°; N8-C9-C10-C11 177° | 0.00
2: C2-C3-C4-C5 -180°; C3-C4-C5-O6 1°; C4-C5-O7-N8 -180°; C5-O7-N8-C9 -177°; N8-C9-C10-C11 172° | 0.42
3: C2-C3-C4-C5 65°; C3-C4-C5-O6 67°; C4-C5-O7-N8 -177°; C5-O7-N8-C9 -167°; N8-C9-C10-C11 -157° | 0.59
4: C2-C3-C4-C5 68°; C3-C4-C5-O6 45°; C4-C5-O7-N8 -173°; C5-O7-N8-C9 -171°; N8-C9-C10-C11 23° | 2.46